**Computed isomers (isolated molecules, 298.15 K)**

C11H16ClF3N2O4S (±1.3 kJ/mol)

isomer: relative enthalpy (kJ/mol)
NS(=O)(=O)[C@@]1(F)CCCO[C@H]1/C(=C(\Cl)N1CCOC1)C(F)F: 31.1
NS(=O)(=O)[C@@]1(F)CCCO[C@H]1/C(=C(/Cl)N1CCOC1)C(F)F: 14.6
NS(=O)(=O)[C@@]1(F)CCCO[C@@H]1/C(=C(\Cl)N1CCOC1)C(F)F: 9.0
NS(=O)(=O)[C@@]1(F)CCCO[C@@H]1/C(=C(/Cl)N1CCOC1)C(F)F: 0.0

C18H26ClNO2 (±4 kJ/mol)

C#C[C@@H]1CCC[C@@H](C(=O)O[C@@H]2CCN[C@@H]3CCC[C@@H]32)[C@H](Cl)C1: 98.7
CCOc1ccccc1[C@@H](C)[C@@]1(C(C)=O)CCN[C@@H](Cl)CC1: 0.0

C7H11NO2 (±0.8 kJ/mol)

O=C/C(CC1CCC1)=N\O: 17.2
O=C/C(CC1CCC1)=N/O: 0.0